Heats of reaction, computed (isolated molecules, 298.15 K, ±0.4 kcal/mol)

reaction: type | ΔH (kcal/mol) | Gibbs energy of reaction (kcal/mol) | log10 K
OB(O)CPS + chlorine, ClCl → OB(O)C(Cl)PS + hydrogen chloride, Cl: chlorination of a saturated carbon | -26.9 | -26.5 | 19.4
OCCCP → C=CCP + water, O: loss of water | 8.0 | -2.9 | 2.1
OCCCP → O=CCCP + hydrogen, [H][H]: loss of hydrogen from the alcohol | 16.7 | 8.0 | -5.8
OCCP + chlorine, ClCl → OC(Cl)CP + hydrogen chloride, Cl: chlorination of a saturated carbon | -34.3 | -33.6 | 24.6
OCCP + chlorine, ClCl → OCC(P)Cl + hydrogen chloride, Cl: chlorination of a saturated carbon | -29.4 | -28.6 | 21.0
OCCPC1CCC1 → C=CPC1CCC1 + water, O: loss of water | 9.3 | -2.1 | 1.6
OCCPC1CCC1 + hydrogen, [H][H] → CCCCPCCO: opening of the four-membered ring with hydrogen | -33.7 | -26.5 | 19.4